## Bonds broken and formed, calculated (gas phase, 298.15 K, bond dissociation enthalpies in kJ/mol, machine-learned potential, ±2 kJ/mol)

Clc1ccc(C2OC2c2ccc(Cl)cc2)cc1 + hydrogen fluoride, F -> Fc1ccc(C2OC2c2ccc(Cl)cc2)cc1 + hydrogen chloride, Cl; broken C-Cl in Clc1ccc(C2OC2c2ccc(Cl)cc2)cc1 406, F-H in hydrogen fluoride, F 570; formed C-F in Fc1ccc(C2OC2c2ccc(Cl)cc2)cc1 530, Cl-H in hydrogen chloride, Cl 431; ΔH 976 - 961 = 15 kJ/mol

FC(F)C1OC1C1CC1 + ammonia, N -> aminocyclopropane, NC1CC1 + difluoromethyloxirane, FC(F)C1CO1; broken C-C in FC(F)C1OC1C1CC1 446, N-H in ammonia, N 449; formed C-N in aminocyclopropane, NC1CC1 400, C-H in difluoromethyloxirane, FC(F)C1CO1 437; ΔH 895 - 837 = 58 kJ/mol

FCC1OC1C1CO1 + ammonia, N -> aminooxirane, NC1CO1 + fluoromethyloxirane, FCC1CO1; broken C-C in FCC1OC1C1CO1 422, N-H in ammonia, N 449; formed C-N in aminooxirane, NC1CO1 408, C-H in fluoromethyloxirane, FCC1CO1 432; ΔH 871 - 840 = 31 kJ/mol